## Tautomeric equilibria, calculated (isolated molecules, 298.15 K, from a machine-learned potential, ±0.6 kcal/mol)

tautomer A,tautomer B,ΔH (A to B) (kcal/mol),ΔG (A to B) (kcal/mol)
O=C(Nc1nnon1)Nc1nnsn1,OC(=Nc1nnsn1)Nc1nnon1,9.6,10.1
O=C(Nc1nnon1)Nc1nnsn1,O=C(N=c1nno[nH]1)N=c1nns[nH]1,42.3,42.6
O=C(Nc1nnon1)Nc1nnsn1,OC(=Nc1nnsn1)N=c1nno[nH]1,27.3,27.8
O=C(Nc1nnon1)Nc1nnsn1,O=C(N=c1nns[nH]1)Nc1nnon1,17.0,17.3
O=C(Nc1nnsn1)NC1(F)CCNCCC1O,OC(=NC1(F)CCNCCC1O)Nc1nnsn1,16.4,16.4
O=C(Nc1nnsn1)NC1(F)CCNCCC1O,OC(=Nc1nnsn1)NC1(F)CCNCCC1O,10.8,10.6
O=C(Nc1nnsn1)NC1(F)CCNCCC1O,O=C(N=c1nns[nH]1)NC1(F)CCNCCC1O,19.4,19.2
O=C(Nc1nnsn1)Nc1nnns1,OC(=Nc1nnns1)Nc1nnsn1,11.4,11.6
O=C(Nc1nnsn1)Nc1nnns1,O=C(N=c1nns[nH]1)N=c1[nH]nns1,31.0,31.3
O=C(Nc1nnsn1)Nc1nnns1,OC(=Nc1nnsn1)Nc1nnns1,9.2,9.5
O=C(Nc1nnsn1)Nc1nnns1,OC(=Nc1nnsn1)N=c1[nH]nns1,16.8,17.3